**Calculated proton affinities (gas phase, 298.15 K, ±0.02 eV)**

COCC(C)C#N

ion formed: atom; proton affinity (eV)
COCC(C)C#[NH+]: N; 8.443
C[OH+]CC(C)C#N: O; 8.164

COCCC(C#N)CCO

C[OH+]CCC(C#N)CCO: O; 8.949
COCCC(C#[NH+])CCO: N; 8.586

COCCC(N)C#N

COCCC([NH3+])C#N: N; 9.340
COCCC(N)C#[NH+]: N; 8.534

COc1ccc(CC(N)C#N)cc1

COc1ccc(CC([NH3+])C#N)cc1: N; 9.111
COc1ccc(CC(N)C#[NH+])cc1: N; 8.447
C[OH+]c1ccc(CC(N)C#N)cc1: O; 8.116